## Calculated bond lengths and angles (isolated molecules, atoms numbered as in the SMILES, hydrogens last)

### CS/C(=C\[C@@H]1CNCS1)Nc1nn(C(F)(F)F)nc1O

{"bond": "C1-S2", "length_angstrom": 1.809}
{"bond": "S2-C3", "length_angstrom": 1.761}
{"bond": "C3=C4", "length_angstrom": 1.344}
{"bond": "C4-C5", "length_angstrom": 1.490}
{"bond": "C5-C6", "length_angstrom": 1.541}
{"bond": "C6-N7", "length_angstrom": 1.454}
{"bond": "N7-C8", "length_angstrom": 1.437}
{"bond": "C8-S9", "length_angstrom": 1.861}
{"bond": "C3-N10", "length_angstrom": 1.400}
{"bond": "N10-C11", "length_angstrom": 1.382}
{"bond": "C11:N12", "length_angstrom": 1.316}
{"bond": "N12:N13", "length_angstrom": 1.347}
{"bond": "N13-C14", "length_angstrom": 1.427}
{"bond": "C14-F15", "length_angstrom": 1.332}
{"bond": "C14-F16", "length_angstrom": 1.319}
{"bond": "C14-F17", "length_angstrom": 1.318}
{"bond": "N13:N18", "length_angstrom": 1.346}
{"bond": "N18:C19", "length_angstrom": 1.313}
{"bond": "C19-O20", "length_angstrom": 1.335}
{"bond": "S9-C5", "length_angstrom": 1.839}
{"bond": "C19:C11", "length_angstrom": 1.431}
{"bond": "C1-H21", "length_angstrom": 1.085}
{"bond": "C1-H22", "length_angstrom": 1.087}
{"bond": "C1-H23", "length_angstrom": 1.087}
{"bond": "C4-H24", "length_angstrom": 1.087}
{"bond": "C5-H25", "length_angstrom": 1.086}
{"bond": "C6-H26", "length_angstrom": 1.089}
{"bond": "C6-H27", "length_angstrom": 1.090}
{"bond": "N7-H28", "length_angstrom": 1.013}
{"bond": "C8-H29", "length_angstrom": 1.087}
{"bond": "C8-H30", "length_angstrom": 1.085}
{"bond": "N10-H31", "length_angstrom": 1.008}
{"bond": "O20-H32", "length_angstrom": 0.970}

{"angle": "C1-S2-C3", "value_degrees": 100.2}
{"angle": "S2-C3-C4", "value_degrees": 122.9}
{"angle": "S2-C3-N10", "value_degrees": 114.3}
{"angle": "C4-C3-N10", "value_degrees": 122.8}
{"angle": "C3-C4-C5", "value_degrees": 125.8}
{"angle": "C4-C5-C6", "value_degrees": 112.8}
{"angle": "C4-C5-S9", "value_degrees": 108.5}
{"angle": "C6-C5-S9", "value_degrees": 103.9}
{"angle": "C5-C6-N7", "value_degrees": 109.5}
{"angle": "C6-N7-C8", "value_degrees": 107.3}
{"angle": "N7-C8-S9", "value_degrees": 108.0}
{"angle": "C8-S9-C5", "value_degrees": 92.0}
{"angle": "C3-N10-C11", "value_degrees": 122.0}
{"angle": "N10-C11-N12", "value_degrees": 122.3}

### O=C1C=CC[C@@H]([C@@H]2CO2)C1

{"bond": "O1=C2", "length_angstrom": 1.216}
{"bond": "C2-C3", "length_angstrom": 1.474}
{"bond": "C3=C4", "length_angstrom": 1.339}
{"bond": "C4-C5", "length_angstrom": 1.497}
{"bond": "C5-C6", "length_angstrom": 1.529}
{"bond": "C6-C7", "length_angstrom": 1.507}
{"bond": "C7-C8", "length_angstrom": 1.461}
{"bond": "C8-O9", "length_angstrom": 1.433}
{"bond": "C6-C10", "length_angstrom": 1.524}
{"bond": "C10-C2", "length_angstrom": 1.513}
{"bond": "O9-C7", "length_angstrom": 1.430}
{"bond": "C3-H11", "length_angstrom": 1.081}
{"bond": "C4-H12", "length_angstrom": 1.083}
{"bond": "C5-H13", "length_angstrom": 1.095}
{"bond": "C5-H14", "length_angstrom": 1.092}
{"bond": "C6-H15", "length_angstrom": 1.095}
{"bond": "C7-H16", "length_angstrom": 1.087}
{"bond": "C8-H17", "length_angstrom": 1.081}
{"bond": "C8-H18", "length_angstrom": 1.082}
{"bond": "C10-H19", "length_angstrom": 1.095}
{"bond": "C10-H20", "length_angstrom": 1.088}

{"angle": "O1-C2-C3", "value_degrees": 121.5}
{"angle": "O1-C2-C10", "value_degrees": 121.6}
{"angle": "C3-C2-C10", "value_degrees": 116.9}
{"angle": "C2-C3-C4", "value_degrees": 121.5}
{"angle": "C3-C4-C5", "value_degrees": 123.1}
{"angle": "C4-C5-C6", "value_degrees": 112.3}
{"angle": "C5-C6-C7", "value_degrees": 109.0}
{"angle": "C5-C6-C10", "value_degrees": 110.0}
{"angle": "C7-C6-C10", "value_degrees": 113.8}
{"angle": "C6-C7-C8", "value_degrees": 124.7}
{"angle": "C6-C7-O9", "value_degrees": 116.4}
{"angle": "C8-C7-O9", "value_degrees": 59.4}
{"angle": "C7-C8-O9", "value_degrees": 59.2}
{"angle": "C8-O9-C7", "value_degrees": 61.4}

### O=C1C=CC[C@@H]([C@H]2CO2)C1

{"bond": "O1=C2", "length_angstrom": 1.215}
{"bond": "C2-C3", "length_angstrom": 1.475}
{"bond": "C3=C4", "length_angstrom": 1.340}
{"bond": "C4-C5", "length_angstrom": 1.498}
{"bond": "C5-C6", "length_angstrom": 1.525}
{"bond": "C6-C7", "length_angstrom": 1.500}
{"bond": "C7-C8", "length_angstrom": 1.460}
{"bond": "C8-O9", "length_angstrom": 1.433}
{"bond": "C6-C10", "length_angstrom": 1.526}
{"bond": "C10-C2", "length_angstrom": 1.513}
{"bond": "O9-C7", "length_angstrom": 1.428}
{"bond": "C3-H11", "length_angstrom": 1.081}
{"bond": "C4-H12", "length_angstrom": 1.083}
{"bond": "C5-H13", "length_angstrom": 1.090}
{"bond": "C5-H14", "length_angstrom": 1.097}
{"bond": "C6-H15", "length_angstrom": 1.094}
{"bond": "C7-H16", "length_angstrom": 1.087}
{"bond": "C8-H17", "length_angstrom": 1.083}
{"bond": "C8-H18", "length_angstrom": 1.082}
{"bond": "C10-H19", "length_angstrom": 1.096}
{"bond": "C10-H20", "length_angstrom": 1.089}

{"angle": "O1-C2-C3", "value_degrees": 121.7}
{"angle": "O1-C2-C10", "value_degrees": 122.0}
{"angle": "C3-C2-C10", "value_degrees": 116.3}
{"angle": "C2-C3-C4", "value_degrees": 121.7}
{"angle": "C3-C4-C5", "value_degrees": 123.2}
{"angle": "C4-C5-C6", "value_degrees": 111.7}
{"angle": "C5-C6-C7", "value_degrees": 111.2}
{"angle": "C5-C6-C10", "value_degrees": 110.1}
{"angle": "C7-C6-C10", "value_degrees": 111.0}
{"angle": "C6-C7-C8", "value_degrees": 121.5}
{"angle": "C6-C7-O9", "value_degrees": 116.1}
{"angle": "C8-C7-O9", "value_degrees": 59.5}
{"angle": "C7-C8-O9", "value_degrees": 59.2}
{"angle": "C8-O9-C7", "value_degrees": 61.4}

### C[C@@H]1S[C@@](Cl)(C(F)F)C[C@H]1NC(=O)c1nnns1

{"bond": "C1-C2", "length_angstrom": 1.516}
{"bond": "C2-S3", "length_angstrom": 1.822}
{"bond": "S3-C4", "length_angstrom": 1.816}
{"bond": "C4-Cl5", "length_angstrom": 1.797}
{"bond": "C4-C6", "length_angstrom": 1.526}
{"bond": "C6-F7", "length_angstrom": 1.354}
{"bond": "C6-F8", "length_angstrom": 1.354}
{"bond": "C4-C9", "length_angstrom": 1.525}
{"bond": "C9-C10", "length_angstrom": 1.520}
{"bond": "C10-N11", "length_angstrom": 1.445}
{"bond": "N11-C12", "length_angstrom": 1.348}
{"bond": "C12=O13", "length_angstrom": 1.217}
{"bond": "C12-C14", "length_angstrom": 1.494}
{"bond": "C14:N15", "length_angstrom": 1.309}
{"bond": "N15:N16", "length_angstrom": 1.355}
{"bond": "N16:N17", "length_angstrom": 1.282}
{"bond": "N17:S18", "length_angstrom": 1.672}
{"bond": "C10-C2", "length_angstrom": 1.529}
{"bond": "S18:C14", "length_angstrom": 1.688}
{"bond": "C1-H19", "length_angstrom": 1.088}
{"bond": "C1-H20", "length_angstrom": 1.090}
{"bond": "C1-H21", "length_angstrom": 1.088}
{"bond": "C2-H22", "length_angstrom": 1.093}
{"bond": "C6-H23", "length_angstrom": 1.088}
{"bond": "C9-H24", "length_angstrom": 1.093}
{"bond": "C9-H25", "length_angstrom": 1.087}
{"bond": "C10-H26", "length_angstrom": 1.091}
{"bond": "N11-H27", "length_angstrom": 1.009}

{"angle": "C1-C2-S3", "value_degrees": 111.1}
{"angle": "C1-C2-C10", "value_degrees": 114.1}
{"angle": "S3-C2-C10", "value_degrees": 103.8}
{"angle": "C2-S3-C4", "value_degrees": 94.4}
{"angle": "S3-C4-Cl5", "value_degrees": 110.1}
{"angle": "S3-C4-C6", "value_degrees": 110.8}
{"angle": "S3-C4-C9", "value_degrees": 107.2}
{"angle": "Cl5-C4-C6", "value_degrees": 105.9}
{"angle": "Cl5-C4-C9", "value_degrees": 110.5}
{"angle": "C6-C4-C9", "value_degrees": 112.4}
{"angle": "C4-C6-F7", "value_degrees": 109.6}
{"angle": "C4-C6-F8", "value_degrees": 109.6}
{"angle": "F7-C6-F8", "value_degrees": 106.7}
{"angle": "C4-C9-C10", "value_degrees": 106.4}

### C[Si](C)(C)[C@@H]1O[C@H]1C1CCC1

{"bond": "C1-Si2", "length_angstrom": 1.864}
{"bond": "Si2-C3", "length_angstrom": 1.865}
{"bond": "Si2-C4", "length_angstrom": 1.868}
{"bond": "Si2-C5", "length_angstrom": 1.874}
{"bond": "C5-O6", "length_angstrom": 1.462}
{"bond": "O6-C7", "length_angstrom": 1.423}
{"bond": "C7-C8", "length_angstrom": 1.496}
{"bond": "C8-C9", "length_angstrom": 1.549}
{"bond": "C9-C10", "length_angstrom": 1.544}
{"bond": "C10-C11", "length_angstrom": 1.545}
{"bond": "C7-C5", "length_angstrom": 1.472}
{"bond": "C11-C8", "length_angstrom": 1.544}
{"bond": "C1-H12", "length_angstrom": 1.091}
{"bond": "C1-H13", "length_angstrom": 1.091}
{"bond": "C1-H14", "length_angstrom": 1.091}
{"bond": "C3-H15", "length_angstrom": 1.091}
{"bond": "C3-H16", "length_angstrom": 1.091}
{"bond": "C3-H17", "length_angstrom": 1.090}
{"bond": "C4-H18", "length_angstrom": 1.091}
{"bond": "C4-H19", "length_angstrom": 1.091}
{"bond": "C4-H20", "length_angstrom": 1.091}
{"bond": "C5-H21", "length_angstrom": 1.090}
{"bond": "C7-H22", "length_angstrom": 1.088}
{"bond": "C8-H23", "length_angstrom": 1.092}
{"bond": "C9-H24", "length_angstrom": 1.089}
{"bond": "C9-H25", "length_angstrom": 1.088}
{"bond": "C10-H26", "length_angstrom": 1.089}
{"bond": "C10-H27", "length_angstrom": 1.087}
{"bond": "C11-H28", "length_angstrom": 1.088}
{"bond": "C11-H29", "length_angstrom": 1.089}

{"angle": "C1-Si2-C3", "value_degrees": 110.4}
{"angle": "C1-Si2-C4", "value_degrees": 111.1}
{"angle": "C1-Si2-C5", "value_degrees": 108.4}
{"angle": "C3-Si2-C4", "value_degrees": 110.4}
{"angle": "C3-Si2-C5", "value_degrees": 107.8}
{"angle": "C4-Si2-C5", "value_degrees": 108.6}
{"angle": "Si2-C5-O6", "value_degrees": 114.4}
{"angle": "Si2-C5-C7", "value_degrees": 123.2}
{"angle": "O6-C5-C7", "value_degrees": 58.0}
{"angle": "C5-O6-C7", "value_degrees": 61.3}
{"angle": "O6-C7-C8", "value_degrees": 116.0}
{"angle": "O6-C7-C5", "value_degrees": 60.6}
{"angle": "C8-C7-C5", "value_degrees": 121.8}
{"angle": "C7-C8-C9", "value_degrees": 117.6}

### CCCSCCC

{"bond": "C1-C2", "length_angstrom": 1.521}
{"bond": "C2-C3", "length_angstrom": 1.524}
{"bond": "C3-S4", "length_angstrom": 1.810}
{"bond": "S4-C5", "length_angstrom": 1.809}
{"bond": "C5-C6", "length_angstrom": 1.524}
{"bond": "C6-C7", "length_angstrom": 1.520}
{"bond": "C1-H8", "length_angstrom": 1.091}
{"bond": "C1-H9", "length_angstrom": 1.089}
{"bond": "C1-H10", "length_angstrom": 1.089}
{"bond": "C2-H11", "length_angstrom": 1.092}
{"bond": "C2-H12", "length_angstrom": 1.093}
{"bond": "C3-H13", "length_angstrom": 1.090}
{"bond": "C3-H14", "length_angstrom": 1.091}
{"bond": "C5-H15", "length_angstrom": 1.091}
{"bond": "C5-H16", "length_angstrom": 1.090}
{"bond": "C6-H17", "length_angstrom": 1.093}
{"bond": "C6-H18", "length_angstrom": 1.092}
{"bond": "C7-H19", "length_angstrom": 1.091}
{"bond": "C7-H20", "length_angstrom": 1.088}
{"bond": "C7-H21", "length_angstrom": 1.089}

{"angle": "C1-C2-C3", "value_degrees": 113.7}
{"angle": "C2-C3-S4", "value_degrees": 115.6}
{"angle": "C3-S4-C5", "value_degrees": 101.2}
{"angle": "S4-C5-C6", "value_degrees": 115.5}
{"angle": "C5-C6-C7", "value_degrees": 113.6}